Conformers of CP(C)CC(=O)/C=C\CC#N, calculated (isolated molecules, atoms numbered as in the SMILES, hydrogens last, from a machine-learned potential, ±0.4 kJ/mol)

conformer	shape	relative energy (kJ/mol)
1	C1-P2-C4-C5 -47°; P2-C4-C5-O6 -84°; C4-C5-C7-C8 175°; C7-C8-C9-C10 -172°	0.0
2	C1-P2-C4-C5 -173°; P2-C4-C5-O6 101°; C4-C5-C7-C8 -174°; C7-C8-C9-C10 170°	0.1
3	C1-P2-C4-C5 -175°; P2-C4-C5-O6 99°; C4-C5-C7-C8 -164°; C7-C8-C9-C10 151°	0.5
4	C1-P2-C4-C5 47°; P2-C4-C5-O6 84°; C4-C5-C7-C8 165°; C7-C8-C9-C10 -67°	1.0